Conformers (calculated, isolated molecules, atoms numbered as in the SMILES, hydrogens last, machine-learned potential, ±0.004 eV)

**CP(C)[C@@H]1CC(=O)NC1=O**

{"conformer": "1", "shape": "C1-P2-C4-C5 178°", "relative_energy_ev": 0.000}
{"conformer": "2", "shape": "C1-P2-C4-C5 -170°", "relative_energy_ev": 0.032}
{"conformer": "3", "shape": "C1-P2-C4-C5 -50°", "relative_energy_ev": 0.105}

**CS(=O)(=O)[C@@H]1C(=O)NC(=O)[C@@H]1C#N**

{"conformer": "1", "shape": "C1-S2-C5-C6 -59°", "relative_energy_ev": 0.000}
{"conformer": "2", "shape": "C1-S2-C5-C6 42°", "relative_energy_ev": 0.024}
{"conformer": "3", "shape": "C1-S2-C5-C6 -167°", "relative_energy_ev": 0.042}

**CS(=O)(=O)[C@@H]1C(=O)NC(=O)[C@H]1C#N**

{"conformer": "1", "shape": "C1-S2-C5-C6 -67°", "relative_energy_ev": 0.000}
{"conformer": "2", "shape": "C1-S2-C5-C6 -177°", "relative_energy_ev": 0.173}

**CS(=O)(=O)[C@@H]1C(=O)NC(=O)[C@@H]1C(F)(F)F**

{"conformer": "1", "shape": "C1-S2-C5-C6 -65°; C9-C11-C12-F13 -56°", "relative_energy_ev": 0.000}
{"conformer": "2", "shape": "C1-S2-C5-C6 -61°; C9-C11-C12-F13 -58°", "relative_energy_ev": 0.052}
{"conformer": "3", "shape": "C1-S2-C5-C6 50°; C9-C11-C12-F13 178°", "relative_energy_ev": 0.083}
{"conformer": "4", "shape": "C1-S2-C5-C6 -174°; C9-C11-C12-F13 -55°", "relative_energy_ev": 0.130}
{"conformer": "5", "shape": "C1-S2-C5-C6 54°; C9-C11-C12-F13 63°", "relative_energy_ev": 0.149}

**CS(=O)(=O)[C@@H]1C(=O)NC(=O)[C@H]1C(F)(F)F**

{"conformer": "1", "shape": "C1-S2-C5-C6 -68°; C9-C11-C12-F13 -64°", "relative_energy_ev": 0.000}
{"conformer": "2", "shape": "C1-S2-C5-C6 -175°; C9-C11-C12-F13 58°", "relative_energy_ev": 0.179}

**CS(=O)(=O)[C@@H]1C(=O)NC(=O)[C@@H]1[C@@H]1CO1**

{"conformer": "1", "shape": "C1-S2-C5-C6 43°; C9-C11-C12-C13 25°", "relative_energy_ev": 0.000}
{"conformer": "2", "shape": "C1-S2-C5-C6 -59°; C9-C11-C12-C13 158°", "relative_energy_ev": 0.000}
{"conformer": "3", "shape": "C1-S2-C5-C6 -66°; C9-C11-C12-C13 39°", "relative_energy_ev": 0.021}
{"conformer": "4", "shape": "C1-S2-C5-C6 -68°; C9-C11-C12-C13 31°", "relative_energy_ev": 0.093}